Proton affinities, computed (isolated molecules, 298.15 K, ±2 kJ/mol)

C=Cc1cccc(C(=O)NCC(N)=O)c1:

ion formed                      atom  proton affinity (kJ/mol)
C=Cc1cccc(C(=[OH+])NCC(N)=O)c1  O     933.9

O=C(C1CCC1)C1CC1:

ion formed            atom  proton affinity (kJ/mol)
[OH+]=C(C1CCC1)C1CC1  O     873.4

NCCNC(=O)CS:

ion formed        atom  proton affinity (kJ/mol)
[NH3+]CCNC(=O)CS  N     971.3

O=[N+]([O-])C1CC(O)CO1:

ion formed                  atom  proton affinity (kJ/mol)
O=[N+]([O-])C1CC(O)C[OH+]1  O     779.8